# Calculated reaction energies (gas phase, 298.15 K, machine-learned potential, ±4 kJ/mol)

reaction,type,reaction enthalpy (kJ/mol),Gibbs energy of reaction (kJ/mol)
COc1ccc2nc(C(C)(C)C)[nH]c2c1 + C = CC(C)C + COc1ccc2nc(C)[nH]c2c1,exchange of groups with methane,18.0,7.9